Conformers of C[Si](C)(C)Cc1cccc(S(C)(=O)=O)c1 (computed, isolated molecules, atoms numbered as in the SMILES, hydrogens last, ±0.1 kcal/mol)

conformer	shape	relative energy (kcal/mol)
1	C1-Si2-C5-C6 -59°; Si2-C5-C6-C7 -91°; C9-C10-S11-C12 -90°	0.00
2	C1-Si2-C5-C6 -178°; Si2-C5-C6-C7 -89°; C9-C10-S11-C12 90°	0.10
3	C1-Si2-C5-C6 175°; Si2-C5-C6-C7 90°; C9-C10-S11-C12 -93°	0.10